Geometry (calculated, gas phase, Å, at the energy minimum)

18
C8H7NO2
C 0.8220 0.3319 -1.4337
H -1.4159 -3.3635 1.9399
C 0.8972 0.1935 0.0982
H -0.3597 1.9149 0.5291
C 0.6976 1.6515 0.5187
C -0.5545 0.3236 -1.9258
H -2.6985 -2.4796 1.1083
N -1.6516 0.3312 -2.2894
C -0.0439 -0.7316 0.7054
H 1.9213 -0.0963 0.3402
C -1.8448 -2.3775 1.7750
H 1.1524 1.8884 1.4743
H 1.4023 -0.4120 -1.9724
O 1.3676 2.4193 -0.4931
H -2.1986 -1.9930 2.7293
C -0.8560 -1.4759 1.1949
O 1.9249 2.1498 -2.6492
C 1.4383 1.7252 -1.6498
SMILES: CC#C[C@@H]1COC(=O)[C@@H]1C#N